Calculated enthalpies of homolysis of O=C(O)C(Cl)Cl (isolated molecules, 298.15 K, machine-learned potential, ±1.8 kJ/mol)

| bond | radicals formed | enthalpy of homolysis (kJ/mol) |
| --- | --- | --- |
| C-Cl | O=C(O)[CH]Cl + chlorine atom ([Cl]) | 289.8 |
| C-C | O=[C]O + Cl[CH]Cl | 340.4 |
| C-H | O=C(O)[C](Cl)Cl + hydrogen atom ([H]) | 367.5 |
| C-O | O=[C]C(Cl)Cl + hydroxyl radical ([OH]) | 454.1 |
| O-H | [O]C(=O)C(Cl)Cl + hydrogen atom ([H]) | 464.1 |